Computed positions (Å), relaxed molecules. Atoms in the order of the SMILES, hydrogens last

## C=C/C=C(/C(=O)CC(C)=O)c1ccc(N)cc1

atom x y z
C1 -1.252 -1.070 -4.346
C2 -0.951 -0.622 -3.119
C3 0.415 -0.487 -2.659
C4 0.784 -0.078 -1.428
C5 2.251 0.012 -1.139
O6 3.086 -0.079 -2.013
C7 2.655 0.226 0.306
C8 2.137 -0.882 1.212
C9 1.754 -0.488 2.609
O10 2.060 -2.020 0.806
C11 -0.188 0.233 -0.351
C12 -0.359 1.539 0.114
C13 -1.253 1.829 1.136
C14 -2.008 0.812 1.726
N15 -2.857 1.089 2.796
C16 -1.845 -0.496 1.265
C17 -0.949 -0.776 0.243
H18 -0.474 -1.358 -5.041
H19 -2.277 -1.158 -4.677
H20 -1.743 -0.343 -2.437
H21 1.209 -0.724 -3.359
H22 3.745 0.220 0.352
H23 2.301 1.195 0.659
H24 2.551 0.094 3.072
H25 1.536 -1.371 3.201
H26 0.868 0.151 2.558
H27 0.206 2.344 -0.337
H28 -1.370 2.849 1.479
H29 -3.200 2.034 2.824
H30 -3.600 0.422 2.923
H31 -2.413 -1.298 1.718
H32 -0.816 -1.797 -0.088

Bonds of each atom but hydrogen, with their lengths:
C1: C2 1.340, H18 1.082, H19 1.081
C2: C1 1.340, C3 1.448, H20 1.082
C3: C2 1.448, C4 1.349, H21 1.085
C4: C3 1.349, C5 1.498, C11 1.484
C5: C4 1.498, O6 1.212, C7 1.516
O6: C5 1.212
C7: C5 1.516, C8 1.522, H22 1.091, H23 1.090
C8: C7 1.522, C9 1.501, O10 1.211
C9: C8 1.501, H24 1.090, H25 1.085, H26 1.094
O10: C8 1.211
C11: C4 1.484, C12 1.397, C17 1.396
C12: C11 1.397, C13 1.388, H27 1.082
C13: C12 1.388, C14 1.397, H28 1.082
C14: C13 1.397, N15 1.394, C16 1.396
N15: C14 1.394, H29 1.006, H30 1.007
C16: C14 1.396, C17 1.388, H31 1.082
C17: C11 1.396, C16 1.388, H32 1.082

Double bonds: C1=C2, C3=C4, C5=O6, C8=O10
Aromatic bonds: C11:C12, C11:C17, C12:C13, C13:C14, C14:C16, C16:C17

C3=C4 E: C2 and C5 on opposite sides

## C=C[C@H](CC(C)=O)OC/C=C/C(F)F

atom x y z
C1 2.175 -1.637 -1.649
C2 2.233 -0.544 -0.891
C3 1.026 0.241 -0.480
C4 1.070 1.679 -0.957
C5 -0.238 2.378 -0.621
C6 -0.148 3.728 0.028
O7 -1.298 1.850 -0.876
O8 0.947 0.323 0.945
C9 0.471 -0.872 1.546
C10 -0.995 -1.058 1.318
C11 -1.514 -2.156 0.775
C12 -2.976 -2.354 0.556
F13 -3.707 -1.430 1.224
F14 -3.343 -3.580 1.027
H15 1.228 -2.009 -2.018
H16 3.066 -2.181 -1.929
H17 3.184 -0.182 -0.517
H18 0.122 -0.229 -0.875
H19 1.193 1.702 -2.041
H20 1.918 2.194 -0.505
H21 -1.136 4.164 0.137
H22 0.318 3.612 1.008
H23 0.496 4.386 -0.557
H24 1.030 -1.739 1.178
H25 0.675 -0.760 2.611
H26 -1.643 -0.240 1.610
H27 -0.886 -2.976 0.449
H28 -3.269 -2.310 -0.493

Bonds of each atom but hydrogen, with their lengths:
C1: C2 1.331, H15 1.082, H16 1.081
C2: C1 1.331, C3 1.497, H17 1.084
C3: C2 1.497, C4 1.516, O8 1.430, H18 1.093
C4: C3 1.516, C5 1.521, H19 1.091, H20 1.090
C5: C4 1.521, C6 1.501, O7 1.211
C6: C5 1.501, H21 1.085, H22 1.091, H23 1.091
O7: C5 1.211
O8: C3 1.430, C9 1.420
C9: O8 1.420, C10 1.495, H24 1.095, H25 1.090
C10: C9 1.495, C11 1.330, H26 1.084
C11: C10 1.330, C12 1.492, H27 1.083
C12: C11 1.492, F13 1.354, F14 1.364, H28 1.090
F13: C12 1.354
F14: C12 1.364

Double bonds: C1=C2, C5=O7, C10=C11

C3 [C@H]: H18, C4, O8 anticlockwise seen from C2
C10=C11 E: C9 and C12 on opposite sides